Computed isomers of C5H10N2O4S (isolated molecules, 298.15 K, ±0.2 kcal/mol):

isomer: ΔH relative to the lowest isomer listed (kcal/mol)
C[S@](=O)CNC(=O)[C@H](N)C(=O)O: 0.9
C[S@](=O)CNC(=O)[C@@H](N)C(=O)O: 0.0